# Calculated conformers (isolated molecules, atoms numbered as in the SMILES, hydrogens last, machine-learned potential, ±0.4 kJ/mol)

## C1CC[C@@H]2CCNCS[C@@]23CCS[C@H]3NC1

conformer: shape; energy above the lowest (kJ/mol)
- 1: differs in other angles; 0.00
- 2: differs in other angles; 28.17

## C1CC[C@@H]2CCNCS[C@]23CCS[C@H]3NC1

- 1: differs in other angles; 0.00
- 2: differs in other angles; 1.41
- 3: differs in other angles; 4.25
- 4: differs in other angles; 17.76
- 5: differs in other angles; 23.39

## C=C(O)CC(F)F

conformer: shape | energy above the lowest (kJ/mol)
- 1: C1-C2-O3-H10 -2°; C1-C2-C4-C5 117°; C2-C4-C5-F6 177° | 0.00
- 2: C1-C2-O3-H10 -165°; C1-C2-C4-C5 117°; C2-C4-C5-F6 65° | 3.12
- 3: C1-C2-O3-H10 -4°; C1-C2-C4-C5 -12°; C2-C4-C5-F6 -172° | 4.92
- 4: C1-C2-O3-H10 -161°; C1-C2-C4-C5 121°; C2-C4-C5-F6 -56° | 8.10
- 5: C1-C2-O3-H10 -1°; C1-C2-C4-C5 0°; C2-C4-C5-F6 -60° | 10.29

## O/N=C(/CF)C1CC1

- 1: H9-O1-N2-C3 179°; N2-C3-C4-F5 110°; N2-C3-C6-C7 -162° | 0.00
- 2: H9-O1-N2-C3 178°; N2-C3-C4-F5 125°; N2-C3-C6-C7 39° | 4.79